Calculated positions (Å), relaxed molecules. Atoms in the order of the SMILES, hydrogens last

Br1: at (-1.537, 0.126, 2.592)
C2: at (-0.780, 0.448, 0.799)
C3: at (-0.922, -0.772, -0.057)
C4: at (-0.238, -1.952, 0.245)
C5: at (-0.337, -3.053, -0.593)
C6: at (-1.120, -2.991, -1.744)
C7: at (-1.807, -1.824, -2.047)
C8: at (-1.708, -0.720, -1.205)
C9: at (0.642, 0.921, 0.961)
C10: at (1.359, 1.431, -0.314)
C11: at (2.026, 2.513, 0.565)
C12: at (0.903, 2.297, 1.605)
H13: at (-1.397, 1.254, 0.404)
H14: at (0.355, -2.010, 1.148)
H15: at (0.194, -3.963, -0.349)
H16: at (-1.195, -3.850, -2.395)
H17: at (-2.421, -1.769, -2.935)
H18: at (-2.245, 0.189, -1.441)
H19: at (1.241, 0.151, 1.448)
H20: at (0.642, 1.873, -1.008)
H21: at (1.992, 0.732, -0.854)
H22: at (2.142, 3.508, 0.143)
H23: at (2.986, 2.172, 0.947)
H24: at (1.159, 2.324, 2.661)
H25: at (0.062, 2.967, 1.424)

SMILES: Br[C@H](c1ccccc1)C1CCC1

C1: at (-0.360, 1.405, -1.712)
C2: at (0.903, 0.869, -1.040)
C3: at (2.015, 0.801, -2.093)
C4: at (1.361, 1.825, 0.065)
C5: at (0.632, -0.566, -0.550)
C6: at (1.713, -1.206, 0.307)
O7: at (2.873, -0.928, 0.407)
O8: at (1.165, -2.235, 1.003)
C9: at (-0.231, -2.344, 0.676)
C10: at (-0.649, -0.948, 0.219)
C11: at (-1.000, -0.054, 1.407)
C12: at (-2.272, -0.478, 2.111)
O13: at (-3.329, -0.419, 1.159)
H14: at (-0.686, 0.738, -2.513)
H15: at (-0.160, 2.383, -2.152)
H16: at (-1.187, 1.514, -1.011)
H17: at (1.716, 0.170, -2.931)
H18: at (2.933, 0.402, -1.666)
H19: at (2.219, 1.800, -2.481)
H20: at (1.577, 2.798, -0.378)
H21: at (0.604, 1.976, 0.831)
H22: at (2.270, 1.461, 0.541)
H23: at (0.612, -1.191, -1.454)
H24: at (-0.741, -2.702, 1.566)
H25: at (-0.347, -3.079, -0.123)
H26: at (-1.507, -1.003, -0.448)
H27: at (-1.143, 0.969, 1.069)
H28: at (-0.181, -0.047, 2.131)
H29: at (-2.467, 0.202, 2.944)
H30: at (-2.184, -1.488, 2.518)
H31: at (-4.151, -0.632, 1.601)

SMILES: CC(C)(C)[C@H]1C(=O)OC[C@H]1CCO